**Isomers of C6H13NO3S, calculated (isolated molecules, 298.15 K, ±0.2 kcal/mol)**

isomer: enthalpy above the lowest of these (kcal/mol)
- CC(=O)O[C@H](CCN)[S@@](C)=O: 0.0
- CC(=O)O[C@H](CCN)[S@](C)=O: 0.2